Bond dissociation enthalpies (computed, isolated molecules, 298.15 K, ±0.5 kcal/mol):

ON=Cc1cnn[nH]1

bond  radicals formed                            bond dissociation enthalpy (kcal/mol)
C-C   [CH]=NO + [c]1cnn[nH]1                     122.3
C-H   ON=Cc1[c]nn[nH]1 + hydrogen atom ([H])     119.6
C-H   ON=[C]c1cnn[nH]1 + hydrogen atom ([H])     108.1
N-H   ON=CC1=CN=N[N]1 + hydrogen atom ([H])      102.8
O-H   [O]N=Cc1cnn[nH]1 + hydrogen atom ([H])     85.5
N-O   hydroxyl radical ([OH]) + [N]=Cc1cnn[nH]1  65.7

CC#CCO[N+](=O)[O-]

bond  radicals formed                               bond dissociation enthalpy (kcal/mol)
C-C   methyl radical ([CH3]) + [C]#CCO[N+](=O)[O-]  127.4
C-C   [C]#CC + [CH2]O[N+](=O)[O-]                   121.6
C-H   [CH2]C#CCO[N+](=O)[O-] + hydrogen atom ([H])  91.7
C-H   CC#C[CH]O[N+](=O)[O-] + hydrogen atom ([H])   88.6
C-O   [CH2]C#CC + [O][N+](=O)[O-]                   68.4
N-O   CC#CC[O] + O=[N+][O-]                         41.2